Isomers (calculated, gas phase, 298.15 K):

**C14H21F4N3S (±0.3 kcal/mol)**

isomer	enthalpy above the lowest of these (kcal/mol)
CC(C)(c1c[nH]nn1)[C@H](F)CS[C@H]1CCCC[C@@H]1C(F)(F)F	0.0
CC(C)(c1c[nH]nn1)[C@H](F)CS[C@H]1CCCC[C@H]1C(F)(F)F	0.9
CC(C)(c1c[nH]nn1)[C@H](F)CS[C@@H]1CCCC[C@@H]1C(F)(F)F	2.2
CC(C)(c1c[nH]nn1)[C@H](F)CS[C@@H]1CCCC[C@H]1C(F)(F)F	0.6

**C16H13N3O3 (±0.9 kcal/mol)**

isomer	enthalpy above the lowest of these (kcal/mol)
O=C(O[C@H](Cc1ccncc1)c1nnco1)c1ccccc1	0.0
C#Cc1nc(C(C)=O)nc(OC)c1C(=O)Nc1ccccc1	23.9

**C12H27N5OS (±0.3 kcal/mol)**

isomer	enthalpy above the lowest of these (kcal/mol)
CCNN[C@H]1CCCN[C@]2(N(C)C)O[C@@H](S)NC[C@H]12	2.9
CCNN[C@H]1CCCN[C@]2(N(C)C)O[C@@H](S)NC[C@@H]12	7.5
CCNN[C@H]1CCCN[C@@]2(N(C)C)O[C@H](S)NC[C@H]12	7.2
CCNN[C@H]1CCCN[C@]2(N(C)C)O[C@H](S)NC[C@H]12	0.0